Interaction energies (computed, isolated molecules, molecules kept rigid in the shapes that they have in contact, zero with the same shapes far apart, ±0.4 kJ/mol)

[SiH3]NC(=S)NS and C#N, S···C:

distance (Å),energy (kJ/mol)
3.13,-20.7
3.33,-29.6
3.53,-31.8
3.73,-30.5
3.93,-27.7
4.23,-22.6
4.53,-17.9
5.03,-11.7
5.53,-7.6
6.53,-3.1
7.53,-1.3
9.53,-0.2

c1cc[nH+]cc1 and C#C, H···C:

distance (Å),energy (kJ/mol)
1.82,-22.3
2.02,-36.0
2.22,-39.3
2.42,-37.6
2.62,-33.8
2.92,-27.2
3.22,-21.4
3.72,-14.4
4.22,-9.9
5.22,-5.3
6.22,-3.1
8.22,-1.4